Conformers of c1ccc2cc(NC[C@@H]3CCSCN[C@@H]4SCN[C@H]34)ncc2c1 (computed, isolated molecules, atoms numbered as in the SMILES, hydrogens last, machine-learned potential, ±0.4 kJ/mol)

conformer	shape	energy above the lowest (kJ/mol)
1	C5-C6-N7-C8 -163°; C6-N7-C8-C9 63°; N7-C8-C9-C10 -176°	0.0
2	C5-C6-N7-C8 -166°; C6-N7-C8-C9 -83°; N7-C8-C9-C10 -56°	1.6
3	C5-C6-N7-C8 26°; C6-N7-C8-C9 84°; N7-C8-C9-C10 62°	2.0
4	C5-C6-N7-C8 -18°; C6-N7-C8-C9 119°; N7-C8-C9-C10 -53°	4.9
5	C5-C6-N7-C8 161°; C6-N7-C8-C9 176°; N7-C8-C9-C10 -62°	7.0